## Vibrations of CC(=O)OCOC(=N)CS(C)(=O)=O, C6H11NO5S, computed (isolated molecules, harmonic)

Frequencies (harmonic, cm-1): 33, 35, 50, 63, 75, 97, 140, 184, 197, 235, 257, 288, 314, 337, 358, 420, 461, 501, 510, 591, 612, 661, 702, 727, 811, 852, 887, 915, 952, 971, 989, 1019, 1046, 1075, 1110, 1142, 1148, 1170, 1186, 1259, 1267, 1306, 1360, 1380, 1394, 1414, 1443, 1452, 1462, 1464, 1480, 1487, 1520, 1716, 1813, 3064, 3069, 3086, 3107, 3144, 3160, 3170, 3177, 3179, 3186, 3517
Zero-point energy: 486 kJ/mol
Entropy at 298.15 K (vibrations below 60 cm^-1 counted as 60): 508.5 J/(mol K)
Rotational constants (GHz): 1.352, 0.386, 0.337